Conformers, calculated (isolated molecules, atoms numbered as in the SMILES, hydrogens last, ±0.1 kcal/mol):

C=Cc1cc2cccc(S(C)(=O)=O)c2[nH]1:

| conformer | shape | ΔE (kcal/mol) |
| --- | --- | --- |
| 1 | C1-C2-C3-C4 178°; C8-C9-S10-C11 -87°; hydrogen bond N15-H···O13 2.12 Å | 0.00 |
| 2 | C1-C2-C3-C4 -4°; C8-C9-S10-C11 88°; hydrogen bond N15-H···O13 2.14 Å | 1.47 |

C=Cc1cc2cccc(S)c2[nH]1:

| conformer | shape | ΔE (kcal/mol) |
| --- | --- | --- |
| 1 | C1-C2-C3-C4 -179°; C8-C9-S10-H20 -99° | 0.00 |
| 2 | C1-C2-C3-C4 2°; C8-C9-S10-H20 -101° | 1.47 |

C=Cc1cccc2cc(C(=O)O)[nH]c12:

| conformer | shape | ΔE (kcal/mol) |
| --- | --- | --- |
| 1 | C1-C2-C3-C4 154°; C8-C9-C10-O11 179°; C9-C10-O12-H22 180° | 0.00 |
| 2 | C1-C2-C3-C4 -28°; C8-C9-C10-O11 179°; C9-C10-O12-H22 180° | 0.53 |
| 3 | C1-C2-C3-C4 0°; C8-C9-C10-O11 180°; C9-C10-O12-H22 180° | 0.83 |
| 4 | C1-C2-C3-C4 -154°; C8-C9-C10-O11 0°; C9-C10-O12-H22 179° | 1.25 |
| 5 | C1-C2-C3-C4 29°; C8-C9-C10-O11 0°; C9-C10-O12-H22 180° | 1.84 |

C=Cc1cccc2cc(C(C)C)[nH]c12:

| conformer | shape | ΔE (kcal/mol) |
| --- | --- | --- |
| 1 | C1-C2-C3-C4 -153°; C8-C9-C10-C11 -116° | 0.00 |
| 2 | C1-C2-C3-C4 -28°; C8-C9-C10-C11 -118° | 0.72 |
| 3 | C1-C2-C3-C4 154°; C8-C9-C10-C11 -63° | 0.80 |
| 4 | C1-C2-C3-C4 -29°; C8-C9-C10-C11 -62° | 1.46 |

C=Cc1cccc2cc(C3CC3)[nH]c12:

| conformer | shape | ΔE (kcal/mol) |
| --- | --- | --- |
| 1 | C1-C2-C3-C4 154°; C8-C9-C10-C11 -147° | 0.00 |
| 2 | C1-C2-C3-C4 -29°; C8-C9-C10-C11 98° | 0.17 |
| 3 | C1-C2-C3-C4 -28°; C8-C9-C10-C11 -146° | 0.73 |
| 4 | C1-C2-C3-C4 28°; C8-C9-C10-C11 42° | 0.94 |

C=Cc1cccc2cc(C=O)[nH]c12:

| conformer | shape | ΔE (kcal/mol) |
| --- | --- | --- |
| 1 | C1-C2-C3-C4 -29°; C8-C9-C10-O11 180° | 0.00 |
| 2 | C1-C2-C3-C4 -180°; C8-C9-C10-O11 180° | 0.07 |
| 3 | C1-C2-C3-C4 -153°; C8-C9-C10-O11 -1° | 3.54 |
| 4 | C1-C2-C3-C4 30°; C8-C9-C10-O11 -1° | 4.20 |